# Computed geometry (isolated molecules, Å, at the energy minimum)

26
C11H11N3O
H -1.703 3.621 -3.425
H 0.205 3.841 0.831
H 3.395 -1.998 -0.197
C 1.602 -1.247 0.701
O -0.641 4.637 -1.404
C -0.280 -2.737 0.704
C 0.483 -3.704 0.054
C 2.365 -2.209 0.054
H -1.765 2.021 -2.769
H -1.576 -0.805 1.847
H -1.550 0.483 -0.935
H 2.035 -0.286 0.948
N -0.130 2.908 0.664
C 1.806 -3.442 -0.274
C -0.552 -0.447 1.740
C -0.545 0.862 1.020
N -1.603 3.001 -2.643
H 2.399 -4.189 -0.782
N 0.018 1.939 1.573
C -0.986 3.475 -1.534
H -1.311 -2.945 0.959
C -1.052 1.159 -0.261
C -0.763 2.496 -0.452
C 0.270 -1.501 1.033
H -0.161 -0.275 2.743
H 0.041 -4.659 -0.195

Structure: NC(=O)c1cc(Cc2ccccc2)n[nH]1

24
C10H10FN3
C -0.093 -0.249 0.048
H 5.010 -1.894 -0.948
N 1.350 -1.761 -0.288
H 3.951 0.310 -0.363
C 2.082 -0.643 -0.100
C -3.920 1.509 0.507
C 3.574 -0.689 -0.125
H -0.677 2.372 0.364
H 3.945 -0.944 0.869
H -2.922 3.393 0.634
F -5.135 2.066 0.653
C -3.825 0.137 0.355
C 1.178 0.370 0.123
C -2.806 2.326 0.514
H 1.408 1.403 0.316
C -1.418 0.361 0.208
H -2.466 -1.501 0.086
H -4.723 -0.464 0.357
H 1.715 -2.666 -0.525
N 0.026 -1.552 -0.211
H 3.851 -1.456 -2.001
C -2.569 -0.432 0.206
N 4.016 -1.738 -1.043
C -1.554 1.741 0.364

Structure: NCc1cc(-c2ccc(F)cc2)n[nH]1